Conformers, computed (isolated molecules, atoms numbered as in the SMILES, hydrogens last, machine-learned potential, ±0.1 kcal/mol)

Cc1ccc(N(C)P(C)C)cc1O[C@@H]1CCCCC[C@@H]1C(F)(F)F:

| conformer | shape | relative energy (kcal/mol) |
| --- | --- | --- |
| 1 | C4-C5-N6-C7 13°; C5-N6-P8-C9 -142°; C11-C12-O13-C14 -8°; C12-O13-C14-C15 -73°; C19-C20-C21-F22 -49° | 0.00 |
| 2 | C4-C5-N6-C7 129°; C5-N6-P8-C9 58°; C11-C12-O13-C14 6°; C12-O13-C14-C15 -81°; C19-C20-C21-F22 178° | 1.28 |
| 3 | C4-C5-N6-C7 52°; C5-N6-P8-C9 46°; C11-C12-O13-C14 -1°; C12-O13-C14-C15 -79°; C19-C20-C21-F22 -171° | 1.66 |
| 4 | C4-C5-N6-C7 9°; C5-N6-P8-C9 -142°; C11-C12-O13-C14 -9°; C12-O13-C14-C15 -74°; C19-C20-C21-F22 60° | 2.46 |
| 5 | C4-C5-N6-C7 -171°; C5-N6-P8-C9 -141°; C11-C12-O13-C14 -108°; C12-O13-C14-C15 -151°; C19-C20-C21-F22 -72° | 4.77 |

Cc1ccc(N(C)P(C)C)cc1O[C@@H]1CCCCC[C@H]1C(F)(F)F:

| conformer | shape | relative energy (kcal/mol) |
| --- | --- | --- |
| 1 | C4-C5-N6-C7 13°; C5-N6-P8-C9 -136°; C11-C12-O13-C14 -53°; C12-O13-C14-C15 -79°; C19-C20-C21-F22 176° | 0.00 |
| 2 | C4-C5-N6-C7 125°; C5-N6-P8-C9 -45°; C11-C12-O13-C14 5°; C12-O13-C14-C15 -80°; C19-C20-C21-F22 60° | 1.11 |
| 3 | C4-C5-N6-C7 -168°; C5-N6-P8-C9 121°; C11-C12-O13-C14 0°; C12-O13-C14-C15 -81°; C19-C20-C21-F22 -58° | 2.42 |
| 4 | C4-C5-N6-C7 -165°; C5-N6-P8-C9 118°; C11-C12-O13-C14 -9°; C12-O13-C14-C15 -71°; C19-C20-C21-F22 55° | 2.43 |
| 5 | C4-C5-N6-C7 169°; C5-N6-P8-C9 137°; C11-C12-O13-C14 112°; C12-O13-C14-C15 -64°; C19-C20-C21-F22 66° | 3.16 |

CCCNC(=O)[C@@H](N)OC:

| conformer | shape | relative energy (kcal/mol) |
| --- | --- | --- |
| 1 | C1-C2-C3-N4 179°; C2-C3-N4-C5 -83°; C3-N4-C5-O6 -3°; N4-C5-C7-N8 -136°; C5-C7-N8-H20 -64° | 0.00 |
| 2 | C1-C2-C3-N4 -178°; C2-C3-N4-C5 85°; C3-N4-C5-O6 2°; N4-C5-C7-N8 -128°; C5-C7-N8-H20 52° | 0.04 |
| 3 | C1-C2-C3-N4 63°; C2-C3-N4-C5 80°; C3-N4-C5-O6 1°; N4-C5-C7-N8 -135°; C5-C7-N8-H20 49° | 0.12 |
| 4 | C1-C2-C3-N4 -64°; C2-C3-N4-C5 102°; C3-N4-C5-O6 0°; N4-C5-C7-N8 25°; C5-C7-N8-H20 -171° | 1.30 |

C=C(C)[C@@H](C)N=O:

| conformer | shape | relative energy (kcal/mol) |
| --- | --- | --- |
| 1 | C1-C2-C4-C5 129°; C2-C4-N6-O7 131° | 0.00 |
| 2 | C1-C2-C4-C5 -6°; C2-C4-N6-O7 110° | 0.30 |
| 3 | C1-C2-C4-C5 -88°; C2-C4-N6-O7 131° | 1.01 |

O=C(Cc1ccc(F)cc1)OC(=O)CC1CC1:

| conformer | shape | relative energy (kcal/mol) |
| --- | --- | --- |
| 1 | O1-C2-C3-C4 129°; C2-C3-C4-C5 126°; O1-C2-O11-C12 145°; C2-O11-C12-O13 -12°; O11-C12-C14-C15 -65° | 0.00 |
| 2 | O1-C2-C3-C4 132°; C2-C3-C4-C5 116°; O1-C2-O11-C12 142°; C2-O11-C12-O13 -17°; O11-C12-C14-C15 -174° | 0.18 |
| 3 | O1-C2-C3-C4 98°; C2-C3-C4-C5 92°; O1-C2-O11-C12 -14°; C2-O11-C12-O13 136°; O11-C12-C14-C15 -46° | 0.35 |
| 4 | O1-C2-C3-C4 132°; C2-C3-C4-C5 115°; O1-C2-O11-C12 143°; C2-O11-C12-O13 -20°; O11-C12-C14-C15 174° | 0.66 |
| 5 | O1-C2-C3-C4 133°; C2-C3-C4-C5 -64°; O1-C2-O11-C12 140°; C2-O11-C12-O13 -17°; O11-C12-C14-C15 55° | 1.14 |

O=c1cc(O)oc2ccccc12:

| conformer | shape | relative energy (kcal/mol) |
| --- | --- | --- |
| 1 | C3-C4-O5-H14 180° | 0.00 |
| 2 | C3-C4-O5-H14 -1° | 0.62 |